Conformers, calculated (isolated molecules, atoms numbered as in the SMILES, hydrogens last, machine-learned potential, ±0.4 kJ/mol)

CO[C@@H]1CCO[C@@H]1C

| conformer | shape | energy above the lowest (kJ/mol) |
| --- | --- | --- |
| 1 | C1-O2-C3-C4 -73° | 0.00 |
| 2 | C1-O2-C3-C4 -81° | 0.49 |
| 3 | C1-O2-C3-C4 49° | 7.06 |
| 4 | C1-O2-C3-C4 25° | 20.95 |

CO[C@@H]1CCO[C@H]1C

| conformer | shape | energy above the lowest (kJ/mol) |
| --- | --- | --- |
| 1 | C1-O2-C3-C4 -79° | 0.00 |
| 2 | C1-O2-C3-C4 -173° | 0.98 |
| 3 | C1-O2-C3-C4 -171° | 6.95 |
| 4 | C1-O2-C3-C4 61° | 11.17 |
| 5 | C1-O2-C3-C4 50° | 12.31 |

CNc1oc(Cl)nc1S(N)(=O)=O

| conformer | shape | energy above the lowest (kJ/mol) |
| --- | --- | --- |
| 1 | C1-N2-C3-O4 24°; N7-C8-S9-N10 -58°; C8-S9-N10-H17 -58°; hydrogen bond N2-H···O12 2.15 Å | 0.00 |
| 2 | C1-N2-C3-O4 27°; N7-C8-S9-N10 66°; C8-S9-N10-H17 103°; hydrogen bond N2-H···O11 2.12 Å | 2.69 |
| 3 | C1-N2-C3-O4 -168°; N7-C8-S9-N10 -7°; C8-S9-N10-H17 -65° | 16.21 |
| 4 | C1-N2-C3-O4 29°; N7-C8-S9-N10 -173°; C8-S9-N10-H17 116° | 22.79 |

18
CNc1oc(Cl)nc1S(N)(=O)=O conformer 1, 0.00 kJ/mol
C 1.759 2.023 1.048
N 1.374 0.677 0.661
C 0.426 0.472 -0.272
O 0.193 1.466 -1.176
C -0.746 0.933 -2.019
Cl -1.275 1.943 -3.261
N -1.119 -0.257 -1.748
C -0.378 -0.581 -0.609
S -0.448 -2.106 0.194
N -1.998 -2.356 0.631
O -0.134 -3.154 -0.712
O 0.299 -1.901 1.398
H 0.942 2.575 1.515
H 2.583 1.947 1.750
H 2.100 2.573 0.176
H 1.383 -0.050 1.361
H -2.373 -1.629 1.223
H -2.589 -2.574 -0.159

18
CNc1oc(Cl)nc1S(N)(=O)=O conformer 2, 2.69 kJ/mol
C 1.293 -2.093 1.529
N 0.454 -0.947 1.215
C 0.174 -0.651 -0.070
O 0.186 -1.672 -0.972
C -0.200 -1.080 -2.146
Cl -0.283 -2.101 -3.486
N -0.441 0.171 -2.083
C -0.199 0.480 -0.742
S -0.291 2.065 -0.081
N -1.866 2.481 -0.205
O 0.027 1.882 1.308
O 0.429 2.980 -0.898
H 0.841 -2.998 1.132
H 2.301 -1.997 1.122
H 1.351 -2.183 2.609
H 0.567 -0.114 1.772
H -2.361 2.411 0.671
H -1.983 3.365 -0.677

18
CNc1oc(Cl)nc1S(N)(=O)=O conformer 3, 16.21 kJ/mol
C -0.431 2.435 0.047
N -0.876 1.531 -1.007
C -0.490 0.235 -1.003
O -0.737 -0.454 -2.157
C -0.310 -1.718 -1.892
Cl -0.475 -2.839 -3.141
N 0.169 -1.900 -0.721
C 0.065 -0.641 -0.115
S 0.634 -0.386 1.523
N 1.027 -1.870 2.049
O 1.838 0.375 1.465
O -0.468 0.065 2.308
H -0.821 2.097 1.003
H 0.656 2.493 0.110
H -0.837 3.418 -0.167
H -0.955 1.922 -1.930
H 0.227 -2.483 2.110
H 1.783 -2.280 1.519

18
CNc1oc(Cl)nc1S(N)(=O)=O conformer 4, 22.79 kJ/mol
C -1.336 1.003 2.052
N -0.831 0.884 0.691
C -0.511 -0.346 0.216
O -1.211 -1.398 0.729
C -0.748 -2.477 0.032
Cl -1.422 -3.966 0.448
N 0.149 -2.228 -0.839
C 0.331 -0.846 -0.735
S 1.471 -0.057 -1.777
N 1.449 1.478 -1.141
O 2.761 -0.613 -1.545
O 0.933 0.028 -3.093
H -2.288 0.487 2.139
H -0.647 0.594 2.793
H -1.497 2.057 2.258
H -0.155 1.572 0.398
H 2.359 1.695 -0.756
H 1.193 2.132 -1.870